Calculated conformers (gas phase, atoms numbered as in the SMILES, hydrogens last, ±0.4 kJ/mol)

C/N=C(/CCO)CN(C)C:

conformer: shape | ΔE (kJ/mol)
- 1: N2-C3-C4-C5 4°; C3-C4-C5-O6 -62°; C4-C5-O6-H18 64°; N2-C3-C7-N8 60°; C3-C7-N8-C9 62°; hydrogen bond O6-H···N2 2.08 Å | 0.0
- 2: N2-C3-C4-C5 -8°; C3-C4-C5-O6 63°; C4-C5-O6-H18 -62°; N2-C3-C7-N8 64°; C3-C7-N8-C9 63°; hydrogen bond O6-H···N2 2.07 Å | 1.1
- 3: N2-C3-C4-C5 123°; C3-C4-C5-O6 77°; C4-C5-O6-H18 -11°; N2-C3-C7-N8 141°; C3-C7-N8-C9 -67°; hydrogen bond O6-H···N8 1.90 Å | 4.8
- 4: N2-C3-C4-C5 -14°; C3-C4-C5-O6 65°; C4-C5-O6-H18 -61°; N2-C3-C7-N8 91°; C3-C7-N8-C9 63°; hydrogen bond O6-H···N2 2.05 Å | 12.7
- 5: N2-C3-C4-C5 -80°; C3-C4-C5-O6 -62°; C4-C5-O6-H18 175°; N2-C3-C7-N8 -118°; C3-C7-N8-C9 -167° | 15.7

C/N=C(\CCO)CN(C)C:

- 1: N2-C3-C4-C5 -93°; C3-C4-C5-O6 -76°; C4-C5-O6-H18 49°; N2-C3-C7-N8 106°; C3-C7-N8-C9 -73°; hydrogen bond O6-H···N8 1.84 Å | 0.0
- 2: N2-C3-C4-C5 169°; C3-C4-C5-O6 -69°; C4-C5-O6-H18 66°; N2-C3-C7-N8 -109°; C3-C7-N8-C9 70°; hydrogen bond O6-H···N8 1.86 Å | 1.5
- 3: N2-C3-C4-C5 102°; C3-C4-C5-O6 -60°; C4-C5-O6-H18 61°; N2-C3-C7-N8 131°; C3-C7-N8-C9 172° | 15.7
- 4: N2-C3-C4-C5 91°; C3-C4-C5-O6 179°; C4-C5-O6-H18 -179°; N2-C3-C7-N8 121°; C3-C7-N8-C9 169° | 21.0

CO[C@@H]1N[C@@H]2CS[C@@H](N(C)C)[C@@H]2C[C@H]1S(N)(=O)=O:

- 1: C1-O2-C3-N4 -62°; S7-C8-N9-C10 65°; C13-C14-S15-N16 -165°; C14-S15-N16-H38 105°; O2 on C3 axial; C6 on C5 axial; C8 on C12 equatorial; S15 on C14 axial | 0.0
- 2: C1-O2-C3-N4 58°; S7-C8-N9-C10 -67°; C13-C14-S15-N16 -168°; C14-S15-N16-H38 -87°; O2 on C3 equatorial; C6 on C5 equatorial; C8 on C12 axial; S15 on C14 equatorial | 4.2
- 3: C1-O2-C3-N4 -62°; S7-C8-N9-C10 -163°; C13-C14-S15-N16 -163°; C14-S15-N16-H38 104°; O2 on C3 axial; C6 on C5 axial; C8 on C12 equatorial; S15 on C14 axial | 7.6
- 4: C1-O2-C3-N4 -64°; S7-C8-N9-C10 -63°; C13-C14-S15-N16 76°; C14-S15-N16-H38 -108°; O2 on C3 axial; C6 on C5 axial; C8 on C12 equatorial; S15 on C14 axial | 9.0
- 5: C1-O2-C3-N4 65°; S7-C8-N9-C10 -67°; C13-C14-S15-N16 -51°; C14-S15-N16-H38 -122°; O2 on C3 equatorial; C6 on C5 equatorial; C8 on C12 axial; S15 on C14 equatorial | 11.7